**Calculated conformers (isolated molecules, atoms numbered as in the SMILES, hydrogens last, from a machine-learned potential, ±0.4 kJ/mol)**

CC(=O)N[C@H]1C[C@H](F)CC[C@@H]1C(C)C:

| conformer | shape | energy above the lowest (kJ/mol) |
| --- | --- | --- |
| 1 | C1-C2-N4-C5 -177°; C2-N4-C5-C6 130°; C10-C11-C12-C13 -55°; N4 on C5 equatorial; F8 on C7 axial; C12 on C11 equatorial | 0.00 |
| 2 | C1-C2-N4-C5 -177°; C2-N4-C5-C6 -66°; C10-C11-C12-C13 65°; N4 on C5 equatorial; F8 on C7 axial; C12 on C11 equatorial | 1.39 |
| 3 | C1-C2-N4-C5 179°; C2-N4-C5-C6 -64°; C10-C11-C12-C13 64°; N4 on C5 equatorial; F8 on C7 axial; C12 on C11 equatorial | 1.44 |
| 4 | C1-C2-N4-C5 178°; C2-N4-C5-C6 81°; C10-C11-C12-C13 176°; N4 on C5 axial; F8 on C7 equatorial; C12 on C11 axial | 12.03 |
| 5 | C1-C2-N4-C5 7°; C2-N4-C5-C6 90°; C10-C11-C12-C13 -79°; N4 on C5 equatorial; F8 on C7 axial; C12 on C11 equatorial | 13.26 |

CC(=O)N[C@H]1C[C@@H](F)CC[C@H]1C(C)C:

| conformer | shape | energy above the lowest (kJ/mol) |
| --- | --- | --- |
| 1 | C1-C2-N4-C5 -176°; C2-N4-C5-C6 124°; C10-C11-C12-C13 -50°; N4 on C5 axial; F8 on C7 axial; C12 on C11 equatorial | 0.00 |
| 2 | C1-C2-N4-C5 -173°; C2-N4-C5-C6 125°; C10-C11-C12-C13 -173°; N4 on C5 axial; F8 on C7 axial; C12 on C11 equatorial | 5.57 |
| 3 | C1-C2-N4-C5 -174°; C2-N4-C5-C6 134°; C10-C11-C12-C13 40°; N4 on C5 axial; F8 on C7 axial; C12 on C11 equatorial | 5.64 |
| 4 | C1-C2-N4-C5 -176°; C2-N4-C5-C6 134°; C10-C11-C12-C13 40°; N4 on C5 axial; F8 on C7 axial; C12 on C11 equatorial | 6.50 |

c1nnc2c(n1)CNCN2:

| conformer | shape | energy above the lowest (kJ/mol) |
| --- | --- | --- |
| 1 | differs in other angles | 0.00 |
| 2 | differs in other angles | 11.78 |
| 3 | differs in other angles | 12.79 |